Geometry and vibrations, computed (gas phase, Å, at the energy minimum):

**Fc1ccc([C@@H]2CC=CCC2)cc1, C12H13F**

Frequencies (harmonic, cm-1): 35, 74, 88, 180, 206, 235, 272, 389, 403, 410, 424, 464, 507, 543, 547, 645, 662, 718, 735, 794, 829, 836, 847, 876, 909, 934, 948, 966, 975, 989, 994, 1034, 1065, 1083, 1109, 1114, 1164, 1178, 1209, 1216, 1245, 1265, 1288, 1298, 1321, 1329, 1349, 1372, 1378, 1401, 1426, 1452, 1480, 1485, 1498, 1552, 1643, 1659, 1703, 3012, 3016, 3020, 3032, 3063, 3064, 3086, 3152, 3174, 3178, 3181, 3213, 3214
Zero-point energy: 5.961 eV
Entropy at 298.15 K (vibrations below 60 cm^-1 counted as 60): 430.1 J/(mol K)
Rotational constants (GHz): 2.551, 0.361, 0.361

26
Fc1ccc([C@@H]2CC=CCC2)cc1
C 0.6273 0.7036 -0.3751
C 0.3532 -1.3070 1.1081
H 1.2133 -1.0552 1.7321
F 3.1459 2.6901 -2.9618
H -0.4733 0.6355 1.4297
H -3.4816 -1.3354 0.5204
H 0.7524 -1.8899 0.2716
C 2.0112 2.6293 -0.9062
H 0.9022 2.3966 0.9087
C -0.6196 -2.1432 1.8880
C -1.9404 -1.9548 1.8545
H 2.0916 0.3856 -3.4435
C -1.6453 -0.3560 -0.0497
C 2.3249 2.0428 -2.1161
H -2.0689 0.5304 -0.5232
H 0.5777 -0.8189 -1.8934
H 2.4258 3.5937 -0.6528
C -2.5995 -0.9096 1.0022
C -0.2891 -0.0234 0.5750
H -2.9663 -0.0972 1.6375
C 1.8210 0.8093 -2.4879
H -1.5013 -1.1037 -0.8344
C 1.1583 1.9481 -0.0424
H -2.5807 -2.5831 2.4617
C 0.9737 0.1468 -1.6088
H -0.2123 -2.9343 2.5059

**COC[C@@H](B(O)O)c1ccccc1, C9H13BO3**

Frequencies (harmonic, cm-1): 33, 48, 76, 86, 108, 152, 204, 236, 238, 299, 324, 344, 410, 425, 456, 543, 589, 626, 628, 664, 710, 756, 776, 788, 855, 869, 923, 983, 984, 1002, 1019, 1021, 1032, 1052, 1090, 1104, 1137, 1156, 1172, 1189, 1198, 1201, 1230, 1240, 1271, 1311, 1333, 1363, 1393, 1422, 1440, 1483, 1487, 1501, 1514, 1530, 1533, 1631, 1653, 2985, 3008, 3010, 3032, 3070, 3146, 3166, 3169, 3185, 3194, 3206, 3703, 3849
Zero-point energy: 5.862 eV
Entropy at 298.15 K (vibrations below 60 cm^-1 counted as 60): 472.1 J/(mol K)
Rotational constants (GHz): 1.262, 0.488, 0.405

26
COC[C@@H](B(O)O)c1ccccc1
H -0.6977 -2.9850 2.5060
C 1.5686 3.4755 0.1450
C 0.1817 0.1919 -0.7966
H -0.3689 0.5821 -1.6609
H 1.0283 1.0766 0.9964
H 2.1863 4.1332 -0.4589
H -2.4852 -0.2145 -1.1674
C -0.2500 -1.5350 0.9941
O 1.4549 -1.8357 -1.6663
C -1.0955 -2.3760 1.7062
C -0.7353 -0.7456 -0.0505
O 2.6233 0.1966 -1.6503
H 0.6433 3.9915 0.4121
H 0.8045 -1.5074 1.2394
C -2.9429 -1.6658 0.3450
C 0.4933 1.3940 0.0931
C -2.0924 -0.8194 -0.3599
C -2.4465 -2.4469 1.3811
H 2.1036 3.2118 1.0612
H -0.4347 1.8818 0.4112
B 1.4880 -0.5035 -1.3884
H 2.4946 1.1269 -1.4198
H -3.9902 -1.7155 0.0821
H -3.1038 -3.1083 1.9274
O 1.2902 2.3256 -0.6269
H 2.2826 -2.1288 -2.0543